Enthalpies of isomers, calculated (gas phase, 298.15 K)

C7H12NO3P (±0.9 kJ/mol):

isomer                            relative enthalpy (kJ/mol)
COC(=O)[C@@H]1NC(=O)[C@H]1P(C)C   0
COC(=O)[C@@H]1NC(=O)[C@@H]1P(C)C  1

C9H16N2O (±2 kJ/mol):

isomer                           relative enthalpy (kJ/mol)
N#C[C@@H]1CC[C@H](CN)C[C@@H]1CO  0
CC(=O)N[C@@H]1CCC=C1N(C)C        15
CC(=O)N/C=C\[C@@H]1C[C@H]1N(C)C  116

C9H16O5 (±3 kJ/mol):

isomer                           relative enthalpy (kJ/mol)
CC(=O)OCOC(=O)OCC(C)(C)C         0
CC(=O)OCOC(=O)[C@@H](O)C(C)(C)C  14
CC(=O)OC[C@@H](C)OC(=O)CCCO      19
COCCC(=O)O[C@@H](C)CC(=O)OC      79
COCC[C@@H](C)OC(=O)CC(=O)OC      88
COC(CCC(=O)O)(CC(C)=O)OC         88

C4H7BO3 (±1.5 kJ/mol):

isomer                  relative enthalpy (kJ/mol)
O=C[C@@H]1C[C@H]1B(O)O  0
O=C(B(O)O)C1CC1         9
C=C(B(O)O)[C@@H]1CO1    67
CO[C@@H]1C=C1B(O)O      180
O=C(O)CB[C@@H]1CO1      322

C8H13NO (±1.9 kJ/mol):

isomer              relative enthalpy (kJ/mol)
Cc1nc(C(C)(C)C)co1  0
Cc1coc(C(C)(C)C)n1  3
CCc1nc(C(C)C)co1    12
CCc1coc(C(C)C)n1    13
CC(C)(C)c1ccc(N)o1  36
CC(C)(C)c1cocc1N    66
CCc1cc(C(C)C)on1    111
CCc1cocc1N(C)C      126

C5H7NO2 (±1.5 kJ/mol):

isomer               relative enthalpy (kJ/mol)
OCc1cc(O)c[nH]1      0
COC(=O)[C@@H]1C=C1N  143
N#CCOC[C@@H]1CO1     154

C9H14O3S (±1 kJ/mol):

isomer                           relative enthalpy (kJ/mol)
CC#CCC(=O)O[C@@H](C)C[S@](C)=O   0
CC#CCC(=O)O[C@@H](C)C[S@@](C)=O  1

C14H16O2Si (±3 kJ/mol):

isomer                        relative enthalpy (kJ/mol)
Cc1ccc(CO[SiH2]Oc2ccccc2)cc1  0
COc1ccc(C[SiH2]Oc2ccccc2)cc1  140
COc1ccc([SiH2]OCc2ccccc2)cc1  161